# Bonds broken and formed (computed, isolated molecules, 298.15 K, bond dissociation enthalpies in kJ/mol, from a machine-learned potential, ±2 kJ/mol)

c1coc(-n2ccnn2)c1 + C -> Cc1ccco1 + c1c[nH]nn1; broken C-N in c1coc(-n2ccnn2)c1 476.8, C-H in C 438.0; formed C-C in Cc1ccco1 472.5, N-H in c1c[nH]nn1 453.7; ΔH 914.8 - 926.2 = -11.4 kJ/mol

CC(C)(C)c1c[nH]c2cc(CN)ccc12 + ClCl -> NCCl + CC(C)(C)c1c[nH]c2cc(Cl)ccc12; broken C-C in CC(C)(C)c1c[nH]c2cc(CN)ccc12 399.4, Cl-Cl in ClCl 242.0; formed C-Cl in NCCl 342.8, C-Cl in CC(C)(C)c1c[nH]c2cc(Cl)ccc12 407.3; ΔH 641.4 - 750.1 = -108.7 kJ/mol